A molecule relaxed and distorted: calculated positions (Å); atoms in the order of the SMILES, hydrogens last

**C=C[C@H](C[C@H](C=C)C(N)=O)[S@](C)=O**

Relaxed:
atom x y z
C1 1.784 -0.393 -2.870
C2 0.644 -0.729 -2.265
C3 0.155 -0.093 -1.006
C4 -0.224 -1.109 0.074
C5 -0.177 -0.486 1.489
C6 1.186 -0.634 2.084
C7 2.024 0.386 2.265
C8 -1.246 -1.159 2.339
N9 -2.464 -0.576 2.221
O10 -1.029 -2.140 3.027
S11 -1.376 0.837 -1.421
C12 -0.579 2.290 -2.102
O13 -2.016 1.283 -0.150
H14 2.112 -0.892 -3.769
H15 2.423 0.382 -2.466
H16 0.024 -1.516 -2.681
H17 0.893 0.614 -0.619
H18 0.470 -1.948 0.030
H19 -1.218 -1.510 -0.137
H20 -0.428 0.571 1.407
H21 1.478 -1.642 2.357
H22 1.736 1.400 2.019
H23 3.010 0.236 2.681
H24 -2.610 0.146 1.531
H25 -3.248 -1.033 2.649
H26 0.006 2.761 -1.315
H27 0.044 1.995 -2.943
H28 -1.370 2.957 -2.433

11649 meV higher:
atom x y z
C1 1.850 -0.505 -2.838
C2 0.659 -0.789 -2.410
C3 0.310 -0.081 -0.994
C4 -0.347 -1.052 0.136
C5 -0.349 -0.444 1.366
C6 1.213 -0.654 1.913
C7 2.012 0.492 2.202
C8 -1.283 -0.846 2.366
N9 -2.337 -0.601 2.162
O10 -1.292 -2.141 2.971
S11 -1.392 0.821 -1.461
C12 -0.513 2.299 -1.941
O13 -2.118 1.175 -0.083
H14 2.060 -0.909 -3.577
H15 2.452 0.330 -2.489
H16 -0.083 -1.512 -2.680
H17 0.919 0.567 -0.718
H18 0.535 -1.935 -0.049
H19 -1.217 -1.652 -0.117
H20 -0.449 0.533 1.411
H21 1.322 -1.633 2.408
H22 1.708 1.451 1.849
H23 2.989 0.196 2.666
H24 -2.575 0.251 1.496
H25 -3.036 -1.108 2.703
H26 -0.013 2.696 -1.351
H27 0.074 2.026 -2.918
H28 -1.522 2.988 -2.320